Electron affinities of radicals (calculated, gas phase, 298.15 K, machine-learned potential, ±0.5 kcal/mol)

radical	anion	electron affinity (kcal/mol)
CC(=O)OC1CCC[CH]C1=O	CC(=O)OC1CCC[CH-]C1=O	45.0
CC(=O)O[C]1CCCCC1=O	CC(=O)O[C-]1CCCCC1=O	45.3
[CH2]C(=O)OC1CCCCC1=O	[CH2-]C(=O)OC1CCCCC1=O	48.2
[CH2]C(=O)c1cncc(OC(C)=O)c1	[CH2-]C(=O)c1cncc(OC(C)=O)c1	56.2
[CH2]C(=O)Oc1cncc(C(C)=O)c1	[CH2-]C(=O)Oc1cncc(C(C)=O)c1	60.0
[C]#CC(=C)COC=CC(F)(F)F	[C-]#CC(=C)COC=CC(F)(F)F	81.4